Vibrations (calculated, isolated molecules, harmonic)

CC(=O)[C@@H]1C(=O)NC(=O)[C@H]1C(F)(F)F, C7H6F3NO3

Harmonic vibrations (cm^-1): 25, 58, 62, 117, 131, 134, 153, 182, 260, 307, 315, 356, 419, 503, 524, 547, 560, 591, 629, 643, 664, 666, 720, 752, 865, 894, 922, 974, 986, 1058, 1122, 1158, 1187, 1203, 1224, 1239, 1274, 1290, 1324, 1360, 1384, 1400, 1413, 1476, 1485, 1785, 1807, 1855, 3045, 3086, 3092, 3120, 3172, 3620
Zero-point energy: 353.7 kJ/mol
Entropy at 298.15 K (vibrations below 60 cm^-1 counted as 60): 472.8 J/(mol K)
Rotational constants (GHz): 0.952, 0.602, 0.471

CC(=O)[C@@H]1C(=O)NC(=O)[C@@H]1C1CC1, C9H11NO3

Harmonic vibrations (cm^-1): 43, 52, 64, 134, 145, 155, 163, 176, 279, 295, 327, 396, 422, 519, 540, 573, 625, 638, 677, 722, 757, 773, 817, 845, 883, 912, 918, 946, 990, 1015, 1052, 1054, 1077, 1089, 1146, 1168, 1186, 1203, 1213, 1230, 1245, 1266, 1297, 1349, 1356, 1375, 1398, 1440, 1473, 1477, 1484, 1520, 1777, 1800, 1847, 3018, 3040, 3112, 3116, 3140, 3153, 3168, 3210, 3230, 3247, 3624
Zero-point energy: 504.7 kJ/mol
Entropy at 298.15 K (vibrations below 60 cm^-1 counted as 60): 462.1 J/(mol K)
Rotational constants (GHz): 1.087, 0.744, 0.534

CC(=O)[C@@H]1C(=O)NC(=O)[C@@H]1C1CCC1, C10H13NO3

Harmonic vibrations (cm^-1): 38, 46, 57, 113, 117, 140, 158, 179, 188, 272, 302, 322, 378, 421, 516, 534, 563, 619, 637, 651, 689, 722, 753, 793, 798, 859, 896, 917, 930, 938, 967, 985, 998, 1037, 1062, 1092, 1118, 1173, 1188, 1204, 1212, 1226, 1248, 1259, 1266, 1272, 1274, 1300, 1307, 1352, 1357, 1375, 1398, 1409, 1473, 1482, 1484, 1491, 1518, 1777, 1798, 1844, 3018, 3039, 3040, 3055, 3072, 3100, 3110, 3113, 3115, 3129, 3142, 3167, 3623
Zero-point energy: 581.5 kJ/mol
Entropy at 298.15 K (vibrations below 60 cm^-1 counted as 60): 481.9 J/(mol K)
Rotational constants (GHz): 1.002, 0.601, 0.434

CC(=O)[C@@H]1C(=O)NC(=O)[C@@H]1[C@@H]1CO1, C8H9NO4

Harmonic vibrations (cm^-1): 24, 38, 97, 144, 149, 157, 185, 219, 258, 340, 392, 420, 434, 509, 545, 592, 628, 651, 681, 726, 756, 774, 821, 894, 906, 946, 974, 1002, 1049, 1074, 1101, 1116, 1174, 1192, 1204, 1228, 1251, 1265, 1290, 1310, 1342, 1368, 1384, 1402, 1438, 1473, 1483, 1535, 1767, 1799, 1842, 3048, 3076, 3092, 3125, 3133, 3153, 3171, 3241, 3623
Zero-point energy: 442.7 kJ/mol
Entropy at 298.15 K (vibrations below 60 cm^-1 counted as 60): 450.3 J/(mol K)
Rotational constants (GHz): 1.080, 0.842, 0.587

CC(=O)[C@@H]1C(=O)NC(=O)[C@@H]1[C@H]1CO1, C8H9NO4

Harmonic vibrations (cm^-1): 28, 46, 51, 135, 149, 163, 166, 180, 287, 298, 319, 425, 440, 525, 538, 584, 626, 638, 676, 723, 763, 816, 850, 895, 904, 935, 970, 997, 1053, 1076, 1102, 1153, 1170, 1183, 1188, 1214, 1231, 1264, 1290, 1299, 1349, 1362, 1375, 1399, 1460, 1473, 1482, 1536, 1778, 1802, 1846, 3041, 3050, 3114, 3118, 3129, 3170, 3187, 3216, 3625
Zero-point energy: 441.8 kJ/mol
Entropy at 298.15 K (vibrations below 60 cm^-1 counted as 60): 458.6 J/(mol K)
Rotational constants (GHz): 1.043, 0.806, 0.546

CC(=O)[C@@H]1C(=O)NC(=O)[C@H]1[C@H]1CO1, C8H9NO4

Harmonic vibrations (cm^-1): 24, 55, 64, 131, 136, 145, 157, 220, 257, 326, 385, 400, 505, 515, 558, 584, 634, 650, 660, 688, 753, 798, 859, 889, 919, 949, 972, 991, 1053, 1100, 1107, 1127, 1173, 1184, 1188, 1204, 1241, 1246, 1286, 1332, 1353, 1383, 1388, 1403, 1442, 1476, 1484, 1536, 1778, 1798, 1840, 3045, 3057, 3063, 3120, 3123, 3132, 3170, 3241, 3622
Zero-point energy: 442.1 kJ/mol
Entropy at 298.15 K (vibrations below 60 cm^-1 counted as 60): 458.0 J/(mol K)
Rotational constants (GHz): 1.201, 0.651, 0.534